Computed electron affinities of radicals (isolated molecules, 298.15 K, from a machine-learned potential, ±2 kJ/mol):

radical: anion, electron affinity (kJ/mol)
CC(=O)c1cc([O])oc1S: CC(=O)c1cc([O-])oc1S, 219.6
[CH2]C(=O)c1cc(S(C)(=O)=O)oc1N(C)C: [CH2-]C(=O)c1cc(S(C)(=O)=O)oc1N(C)C, 223.5
[CH2]S(=O)(=O)c1cc(C(C)=O)c(N(C)C)o1: [CH2-]S(=O)(=O)c1cc(C(C)=O)c(N(C)C)o1, 248.3
CC(=O)c1cc(O)oc1[S]: CC(=O)c1cc(O)oc1[S-], 256.7
[CH2]C(=O)c1oc(C(C)=O)cc1O: [CH2-]C(=O)c1oc(C(C)=O)cc1O, 272.8
CC(=O)c1cc([O])c(C(C)=O)o1: CC(=O)c1cc([O-])c(C(C)=O)o1, 299.8